Molecules relaxed and distorted: calculated positions (Å); atoms in the order of the SMILES, hydrogens last

# CC(=O)CC[C@@H](F)Br

99.7 kJ/mol higher:
C1: at (-2.158, -0.988, -0.739)
C2: at (-1.053, -0.493, 0.154)
O3: at (-1.269, -0.063, 1.266)
C4: at (0.351, -0.569, -0.409)
C5: at (1.214, 0.061, 0.581)
C6: at (1.274, 1.506, 0.740)
F7: at (2.289, 1.924, 1.548)
Br8: at (1.390, 2.518, -0.926)
H9: at (-1.976, -2.025, -1.019)
H10: at (-2.177, -0.404, -1.659)
H11: at (-3.112, -0.904, -0.227)
H12: at (0.359, -0.089, -1.389)
H13: at (0.571, -1.624, -0.593)
H14: at (1.364, -0.445, 1.483)
H15: at (2.404, -0.156, 0.084)
H16: at (0.329, 1.790, 1.187)

Relaxed:
C1: at (-2.158, -0.988, -0.739)
C2: at (-1.053, -0.493, 0.154)
O3: at (-1.269, -0.063, 1.266)
C4: at (0.351, -0.569, -0.409)
C5: at (1.413, 0.024, 0.499)
C6: at (1.274, 1.506, 0.740)
F7: at (2.289, 1.924, 1.548)
Br8: at (1.390, 2.518, -0.926)
H9: at (-1.976, -2.025, -1.019)
H10: at (-2.177, -0.404, -1.659)
H11: at (-3.112, -0.904, -0.227)
H12: at (0.359, -0.089, -1.389)
H13: at (0.571, -1.624, -0.593)
H14: at (1.364, -0.445, 1.483)
H15: at (2.404, -0.156, 0.084)
H16: at (0.329, 1.790, 1.187)

# N#CC/C(CCCO)=N\O

Relaxed:
N1: at (1.630, -2.020, 2.336)
C2: at (0.635, -1.526, 2.020)
C3: at (-0.617, -0.895, 1.611)
C4: at (-0.417, 0.355, 0.788)
C5: at (0.927, 0.772, 0.279)
C6: at (1.378, -0.082, -0.914)
C7: at (0.328, -0.141, -2.014)
O8: at (-0.105, 1.142, -2.428)
N9: at (-1.417, 1.069, 0.431)
O10: at (-2.623, 0.535, 0.912)
H11: at (-1.208, -1.613, 1.040)
H12: at (-1.207, -0.655, 2.495)
H13: at (1.662, 0.700, 1.080)
H14: at (0.860, 1.814, -0.025)
H15: at (2.297, 0.351, -1.308)
H16: at (1.612, -1.097, -0.588)
H17: at (0.745, -0.625, -2.894)
H18: at (-0.527, -0.742, -1.687)
H19: at (-0.686, 1.485, -1.742)
H20: at (-3.270, 1.174, 0.606)

23.2 kJ/mol higher:
N1: at (1.619, -1.988, 2.348)
C2: at (0.638, -1.527, 2.032)
C3: at (-0.602, -0.908, 1.623)
C4: at (-0.395, 0.328, 0.798)
C5: at (0.923, 0.744, 0.261)
C6: at (1.371, -0.052, -0.925)
C7: at (0.332, -0.147, -2.027)
O8: at (-0.082, 1.172, -2.420)
N9: at (-1.420, 1.072, 0.440)
O10: at (-2.625, 0.517, 0.918)
H11: at (-1.194, -1.588, 1.050)
H12: at (-1.199, -0.634, 2.523)
H13: at (1.649, 0.697, 1.091)
H14: at (0.874, 1.821, -0.036)
H15: at (2.264, 0.381, -1.286)
H16: at (1.606, -1.107, -0.595)
H17: at (0.716, -0.642, -2.920)
H18: at (-0.514, -0.722, -1.702)
H19: at (-0.683, 1.488, -1.727)
H20: at (-3.273, 1.170, 0.633)

# CO[C@@](C)(O)CF

272.7 kJ/mol higher:
C1: at (0.027, 1.802, -0.914)
O2: at (0.397, 1.047, 0.315)
C3: at (0.324, -0.296, 0.097)
C4: at (-1.257, -0.730, -0.020)
O5: at (0.907, -0.728, -1.055)
C6: at (0.680, -0.852, 1.291)
F7: at (2.145, -0.902, 1.209)
H8: at (0.273, 1.416, -1.811)
H9: at (-1.155, 1.960, -0.826)
H10: at (0.310, 2.886, -0.587)
H11: at (-1.447, -1.755, 0.048)
H12: at (-1.844, -0.302, 0.724)
H13: at (-1.709, -0.395, -1.048)
H14: at (1.712, -0.708, -0.786)
H15: at (0.479, -2.021, 1.344)
H16: at (0.226, -0.492, 2.140)

Relaxed:
C1: at (-0.063, 1.848, -0.872)
O2: at (0.377, 1.057, 0.219)
C3: at (0.162, -0.328, 0.082)
C4: at (-1.302, -0.684, -0.074)
O5: at (0.835, -0.844, -1.035)
C6: at (0.732, -0.935, 1.352)
F7: at (2.114, -0.836, 1.323)
H8: at (0.280, 1.437, -1.820)
H9: at (-1.149, 1.939, -0.885)
H10: at (0.371, 2.833, -0.726)
H11: at (-1.420, -1.765, -0.085)
H12: at (-1.881, -0.262, 0.745)
H13: at (-1.681, -0.296, -1.016)
H14: at (1.776, -0.771, -0.847)
H15: at (0.477, -1.992, 1.410)
H16: at (0.370, -0.398, 2.226)